## Calculated proton affinities (isolated molecules, 298.15 K, ±0.5 kcal/mol)

### CC(C)(C)CNC(=O)NCCc1ccccc1

| ion formed | atom | proton affinity (kcal/mol) |
| --- | --- | --- |
| CC(C)(C)CNC(=[OH+])NCCc1ccccc1 | O | 225.5 |

### COC(=O)CC=Cc1cccc(O)c1

| ion formed | atom | proton affinity (kcal/mol) |
| --- | --- | --- |
| COC(=[OH+])CC=Cc1cccc(O)c1 | O | 206.3 |
| COC(=O)CC=Cc1cccc([OH2+])c1 | O | 191.8 |
| C[OH+]C(=O)CC=Cc1cccc(O)c1 | O | 189.3 |

### C#CC1CCN(OC(C)=O)C1

| ion formed | atom | proton affinity (kcal/mol) |
| --- | --- | --- |
| C#CC1CC[NH+](OC(C)=O)C1 | N | 223.0 |
| C#CC1CCN(OC(C)=[OH+])C1 | O | 210.1 |
| C#CC1CCN([OH+]C(C)=O)C1 | O | 190.9 |

### C#CN1CCOC(c2ccccc2)C1

| ion formed | atom | proton affinity (kcal/mol) |
| --- | --- | --- |
| C#C[NH+]1CCOC(c2ccccc2)C1 | N | 209.1 |
| C#CN1CC[OH+]C(c2ccccc2)C1 | O | 197.6 |

### CC(=O)NCC(O)CCC(N)=O

| ion formed | atom | proton affinity (kcal/mol) |
| --- | --- | --- |
| CC(=O)NCC([OH2+])CCC(N)=O | O | 233.6 |
| CC(=O)NCC(O)CCC(N)=[OH+] | O | 232.8 |
| CC(=[OH+])NCC(O)CCC(N)=O | O | 232.7 |

### N#CCSCF

| ion formed | atom | proton affinity (kcal/mol) |
| --- | --- | --- |
| [NH+]#CCSCF | N | 187.1 |
| N#CC[SH+]CF | S | 174.2 |

### C=CCOCC=CN

| ion formed | atom | proton affinity (kcal/mol) |
| --- | --- | --- |
| C=CCOCC=C[NH3+] | N | 221.0 |

### CCc1cc(NC(C)=O)ccc1[N+](=O)[O-]

| ion formed | atom | proton affinity (kcal/mol) |
| --- | --- | --- |
| CCc1cc(NC(C)=[OH+])ccc1[N+](=O)[O-] | O | 204.9 |

### CCOC(=O)NCS(C)(=O)=O

| ion formed | atom | proton affinity (kcal/mol) |
| --- | --- | --- |
| CCOC(=[OH+])NCS(C)(=O)=O | O | 209.0 |

### CCC1CCCC(S)C1

| ion formed | atom | proton affinity (kcal/mol) |
| --- | --- | --- |
| CCC1CCCC([SH2+])C1 | S | 196.2 |

### C1CCC2SCC3CCCNC32CC1

| ion formed | atom | proton affinity (kcal/mol) |
| --- | --- | --- |
| C1CCC2SCC3CCC[NH2+]C32CC1 | N | 235.8 |
| C1CCC2[SH+]CC3CCCNC32CC1 | S | 210.4 |

### C=Cc1cocc1O

| ion formed | atom | proton affinity (kcal/mol) |
| --- | --- | --- |
| C=Cc1cocc1[OH2+] | O | 174.3 |